Distorted molecules, computed positions (pm) and forces (nN, ±0.014). Atoms in the order of the SMILES, hydrogens last

## C=C(C)c1cc(Oc2ccccc2)no1

Energy above the relaxed shape: 862 zJ

atom x y z Fx Fy Fz
C1 270.4 -303.1 208.5 -11.047 10.367 -8.005
C2 174.3 -302.4 98.4 1.983 0.218 4.976
C3 129.2 -435.0 35.5 0.289 0.228 4.381
C4 99.2 -178.5 63.4 -2.608 -7.129 -4.452
C5 -11.4 -173.1 -36.9 12.968 13.174 12.408
C6 -30.7 -32.4 -26.4 10.711 -4.850 9.594
O7 -116.5 32.6 -77.5 -13.223 9.973 -7.752
C8 -137.2 178.9 -72.0 15.419 -5.860 -3.651
C9 -19.6 258.8 -113.7 -2.969 -7.338 1.967
C10 -40.1 386.2 -113.6 -0.285 13.156 -1.297
C11 -166.1 460.0 -83.5 -0.991 -10.464 0.780
C12 -275.6 363.7 -48.9 6.579 8.163 -1.738
C13 -249.7 228.9 -46.2 -8.804 2.478 1.858
N14 50.3 27.1 70.0 -5.108 3.886 -4.807
O15 129.2 -63.4 117.1 2.673 -4.165 1.324
H16 316.5 -384.2 199.3 7.230 -10.262 1.116
H17 301.5 -202.2 226.4 0.996 -0.096 1.696
H18 126.3 -436.0 -66.6 1.517 0.326 -4.650
H19 183.5 -526.0 75.2 -0.966 2.002 -0.632
H20 22.7 -446.0 49.6 -0.751 -0.429 1.475
H21 -60.9 -236.7 -81.9 -6.880 -9.896 -6.814
H22 79.7 222.4 -135.3 -0.504 -0.939 0.112
H23 48.0 453.7 -145.5 -2.279 -1.729 0.951
H24 -176.3 564.8 -87.7 -0.110 1.330 0.018
H25 -364.1 410.9 -18.3 -2.212 -0.176 0.352
H26 -332.9 169.4 -26.3 -1.627 -1.972 0.789

## CS/C(C)=C\C(F)F

Energy above the relaxed shape: 26 zJ

atom x y z Fx Fy Fz
C1 -176.5 43.4 -167.8 -0.058 0.017 0.025
S2 -41.4 120.2 -76.5 -0.011 0.006 -0.021
C3 -1.3 -4.4 41.5 0.008 0.036 -0.015
C4 -114.0 -81.5 103.2 -0.011 -0.007 0.040
C5 125.5 -21.5 81.3 -0.020 0.088 -0.174
C6 242.9 47.6 22.4 -0.416 1.425 -3.496
F7 283.4 151.2 101.7 -0.070 -0.124 -0.211
F8 347.7 -39.2 16.8 -0.129 0.145 -0.044
H9 -264.0 28.7 -105.0 0.016 0.000 -0.017
H10 -201.5 113.4 -247.1 0.008 -0.017 0.013
H11 -145.3 -50.8 -212.1 0.007 -0.007 -0.011
H12 -189.2 -13.9 143.8 0.012 -0.014 -0.009
H13 -76.4 -144.9 183.3 -0.007 0.004 -0.013
H14 -162.9 -145.2 29.6 -0.006 -0.001 -0.004
H15 147.6 -89.8 162.3 0.030 -0.015 0.005
H16 223.6 90.7 -87.4 0.646 -1.539 3.934

## CC(=O)C(=O)CC(=O)B(O)O

Energy above the relaxed shape: 309 zJ

atom x y z Fx Fy Fz
C1 -181.7 18.1 233.5 3.479 -0.912 9.495
C2 -81.6 6.8 137.4 5.943 -2.948 -10.568
O3 -37.7 -95.4 73.3 -2.622 3.405 4.778
C4 -31.3 134.6 65.9 -1.351 7.200 0.889
O5 -82.1 247.3 96.6 2.314 -5.979 -1.340
C6 81.0 126.4 -45.5 -7.686 -3.948 0.439
C7 37.2 9.2 -140.0 -5.731 5.575 -5.322
O8 -66.4 38.3 -219.0 6.808 -3.049 5.240
B9 126.2 -120.8 -164.0 -2.513 0.902 0.081
O10 77.9 -217.6 -243.9 -1.912 0.541 -0.982
O11 243.3 -122.1 -101.4 2.767 -2.891 -0.220
H12 -137.6 87.8 321.9 -1.634 -2.450 -3.043
H13 -207.9 -77.9 275.9 0.206 -0.356 0.180
H14 -266.8 62.8 206.2 -4.698 3.168 -2.466
H15 88.9 219.4 -93.1 0.113 1.718 -0.987
H16 160.6 95.1 7.2 5.272 -1.232 2.452
H17 -10.4 -186.0 -277.7 1.982 -0.826 0.647
H18 290.1 -207.1 -123.0 -0.738 2.077 0.729

## ClC[C@@H](Br)c1cccs1

Energy above the relaxed shape: 47 zJ

atom x y z Fx Fy Fz
Cl1 -267.5 -96.1 58.4 0.019 0.673 -0.145
C2 -221.7 69.6 3.1 -1.421 0.544 1.516
C3 -99.3 60.0 -79.8 -1.311 -1.045 -4.460
Br4 -71.5 236.7 -159.1 0.022 0.755 -0.133
C5 21.6 14.3 -17.3 1.680 -1.114 2.033
C6 101.9 -86.9 -57.3 1.649 -2.179 -2.119
C7 214.5 -111.8 30.4 -0.465 -3.020 -3.806
C8 212.2 -32.1 135.2 0.863 1.817 4.105
S9 79.1 71.5 134.5 -1.145 1.893 0.485
H10 -306.2 112.1 -53.6 0.692 -0.533 0.477
H11 -203.1 131.3 92.8 -0.321 -0.580 -0.607
H12 -121.2 -4.0 -171.8 0.560 1.169 2.097
H13 86.7 -145.0 -151.4 0.072 1.029 1.486
H14 287.6 -191.9 13.9 -0.575 0.836 0.033
H15 277.6 -26.7 222.9 -0.318 -0.249 -0.962

## C=C[C@H]1C=C[C@H]([SiH3])C=C1

Energy above the relaxed shape: 432 zJ

atom x y z Fx Fy Fz
C1 86.9 -353.7 -42.6 1.623 2.931 5.925
C2 65.9 -228.4 -79.5 -1.039 2.215 1.618
C3 34.1 -103.8 9.7 -0.557 -4.094 -0.178
C4 128.1 10.8 -22.0 1.561 -10.331 2.089
C5 77.0 122.3 -54.2 8.079 9.528 -0.027
C6 -51.5 174.2 -22.2 -5.508 1.467 -4.768
Si7 -71.8 276.0 133.7 -0.677 5.737 -6.740
C8 -154.3 65.3 -36.9 6.956 -7.157 3.156
C9 -109.9 -69.0 -16.6 -5.664 3.904 0.592
H10 126.7 -428.6 -98.3 0.543 -3.195 -3.586
H11 113.0 -370.3 65.0 -1.284 0.191 -1.122
H12 54.0 -198.0 -178.0 0.088 -0.009 -3.325
H13 46.1 -148.7 110.5 -0.142 1.300 -0.024
H14 232.8 -29.4 -18.9 -1.360 2.145 -0.778
H15 168.4 200.9 -68.0 -3.991 -1.939 -0.262
H16 -80.3 241.4 -108.6 0.579 0.155 1.435
H17 -213.1 324.7 139.3 0.547 -0.182 0.125
H18 -44.6 192.1 229.9 1.771 -4.022 5.978
H19 22.1 397.8 106.8 -1.092 -1.544 1.130
H20 -254.4 82.5 -31.1 -4.210 1.095 -0.433
H21 -200.0 -144.1 -2.5 3.781 1.802 -0.805

## NC/C(O)=C\CCO

Energy above the relaxed shape: 189 zJ

atom x y z Fx Fy Fz
N1 157.5 -160.7 -136.9 3.106 -8.204 -2.175
C2 48.0 -154.1 -49.9 1.734 5.434 1.890
C3 88.3 -52.8 59.2 -1.687 -0.342 1.260
O4 215.8 -68.8 95.6 0.548 1.054 1.888
C5 8.8 33.7 126.3 -2.065 -4.060 -5.704
C6 -134.4 55.8 87.5 0.123 3.070 3.367
C7 -148.5 195.1 16.2 -7.526 -6.053 -1.896
O8 -86.6 190.8 -107.3 4.924 -0.243 0.542
H9 168.1 -92.3 -202.9 -0.178 4.150 -2.414
H10 155.9 -248.5 -198.2 0.053 2.443 2.462
H11 -34.6 -115.6 -95.0 -4.274 1.326 -2.053
H12 26.4 -245.4 -10.0 -0.583 -3.894 1.916
H13 253.0 -118.9 24.8 1.417 -1.179 -1.564
H14 46.4 90.7 200.4 2.180 2.805 3.711
H15 -178.4 -22.0 30.6 -0.314 -0.977 -1.284
H16 -193.4 59.3 183.2 0.500 0.163 -1.301
H17 -130.7 272.5 80.9 1.932 3.358 2.142
H18 -261.5 202.0 -9.7 2.593 0.221 0.771
H19 6.5 160.9 -81.2 -2.482 0.927 -1.558

## COP(=O)(OC)OC/C=C\CN

Energy above the relaxed shape: 609 zJ

atom x y z Fx Fy Fz
C1 166.8 44.6 -166.4 11.127 4.609 7.098
O2 47.2 32.1 -210.1 -9.669 -0.951 -3.310
P3 -81.9 5.9 -120.3 2.602 18.510 5.380
O4 -83.0 104.7 3.1 0.477 -5.285 -5.649
O5 -200.5 32.7 -212.6 -1.820 -1.699 -2.143
C6 -223.9 156.6 -267.3 -1.060 4.731 -3.875
O7 -91.9 -132.5 -93.7 -0.692 -13.959 4.925
C8 -92.8 -184.9 52.4 6.245 8.411 -1.961
C9 48.4 -188.5 98.8 -3.397 -12.013 -13.532
C10 111.7 -132.8 185.8 7.386 11.446 13.069
C11 59.1 -11.7 274.1 0.981 -2.049 -3.229
N12 117.0 117.8 236.5 0.041 -3.284 -2.163
H13 186.8 130.2 -71.5 -1.473 -2.786 -4.593
H14 238.2 66.5 -248.1 -0.823 0.206 0.702
H15 207.7 -39.5 -112.2 -0.170 -1.411 -0.141
H16 -140.6 192.5 -333.2 -0.980 -1.179 0.529
H17 -230.9 233.8 -193.8 -0.013 0.395 1.569
H18 -321.7 170.4 -327.2 2.434 -1.923 1.481
H19 -142.2 -111.2 106.7 -2.391 1.258 1.238
H20 -128.5 -274.7 44.4 -3.958 -7.680 -0.627
H21 112.6 -269.5 39.4 -2.528 2.245 1.673
H22 216.6 -152.1 214.8 -0.972 -0.340 -1.246
H23 -47.0 -20.1 271.8 -1.817 0.793 -0.126
H24 88.1 -39.5 369.6 1.022 -0.256 3.370
H25 74.6 137.3 145.4 0.108 0.856 0.717
H26 92.6 185.5 303.9 -0.662 1.352 0.841

## C=C(CO/C=C\c1ccccc1)c1ccco1

Energy above the relaxed shape: 1650 zJ

atom x y z Fx Fy Fz
C1 -96.7 215.8 337.9 7.472 -0.384 -17.179
C2 1.6 172.2 230.9 -7.148 -5.461 19.911
C3 71.1 42.4 262.8 1.544 3.172 -8.018
O4 57.3 -47.9 155.0 -4.223 -2.969 -0.520
C5 -79.3 -100.4 149.3 9.009 -4.729 -13.908
C6 -121.6 -171.9 24.7 5.472 7.113 12.340
C7 -48.3 -201.9 -87.7 3.857 -1.012 -1.448
C8 102.9 -200.3 -92.3 -14.437 -3.144 -7.766
C9 148.7 -240.1 -208.0 10.135 -2.774 -7.349
C10 80.5 -296.7 -320.9 -0.309 2.050 -1.454
C11 -56.4 -291.4 -314.2 -4.466 -0.074 -2.480
C12 -124.2 -240.9 -195.8 20.905 -0.518 -4.159
C13 14.0 230.8 121.5 4.545 9.632 -23.263
C14 85.0 203.2 -13.6 -3.996 -1.620 10.401
C15 55.9 309.3 -95.7 14.260 -15.894 -14.568
C16 -10.3 391.7 -40.0 -6.933 13.068 -0.767
O17 -44.6 367.6 72.5 -4.139 -5.302 18.567
H18 -127.9 304.0 302.8 -3.352 5.367 -0.304
H19 -98.7 185.2 425.8 -0.332 -4.727 12.102
H20 47.0 -3.8 345.0 -3.716 -3.087 7.487
H21 174.1 51.9 273.2 3.297 1.187 -0.238
H22 -138.2 -61.4 215.8 -5.638 2.787 5.988
H23 -219.1 -180.6 44.7 -6.239 -1.783 -0.955
H24 151.9 -169.4 -19.8 7.148 4.451 10.363
H25 271.5 -237.2 -232.9 -5.159 0.041 1.838
H26 130.4 -313.8 -422.9 -0.864 -0.030 3.282
H27 -126.7 -320.1 -410.2 3.124 0.931 4.121
H28 -212.6 -252.8 -193.1 -18.696 -1.620 1.092
H29 120.0 102.9 -17.2 1.146 -0.486 -1.559
H30 95.4 295.8 -197.3 -0.825 1.693 0.595
H31 -45.8 480.8 -72.7 -1.437 4.122 -2.148